## Calculated enthalpies of homolysis (gas phase, 298.15 K, some bonds left out, from a machine-learned potential, ±0.5 kcal/mol)

### CCc1ccc(C2CC2)cc1

bond: radicals formed, enthalpy of homolysis (kcal/mol)
C-C: [CH3] + [CH2]c1ccc(C2CC2)cc1, 76.9
C-H: C[CH]c1ccc(C2CC2)cc1 + [H], 87.1
C-H: CCc1ccc([C]2CC2)cc1 + [H], 97.5
C-H: [CH2]Cc1ccc(C2CC2)cc1 + [H], 101.7
C-C: [CH2]C + [c]1ccc(C2CC2)cc1, 102.4
C-H: CCc1ccc(C2[CH]C2)cc1 + [H], 108.1
C-H: CCc1c[c]c(C2CC2)cc1 + [H], 111.9
C-H: CCc1[c]cc(C2CC2)cc1 + [H], 112.3
C-C: CCc1cc[c]cc1 + [CH]1CC1, 112.6

### Sc1cncnc1

S-H: [S]c1cncnc1 + [H], 81.0
C-S: [SH] + [c]1cncnc1, 88.1
C-H: Sc1[c]ncnc1 + [H], 106.3
C-H: Sc1cn[c]nc1 + [H], 109.7

### COC(=O)C(C)(N)O

C-C: COC(=O)[C](N)O + [CH3], 71.0
C-N: COC(=O)[C](C)O + [NH2], 74.2
C-O: COC(=O)[C](C)N + [OH], 80.8
C-C: CO[C]=O + C[C](N)O, 87.7
C-H: [CH2]OC(=O)C(C)(N)O + [H], 100.0
C-O: C[O] + CC(N)(O)[C]=O, 100.7
N-H: COC(=O)C(C)([NH])O + [H], 103.5
C-H: [CH2]C(N)(O)C(=O)OC + [H], 103.6
O-H: COC(=O)C(C)(N)[O] + [H], 107.3